## Tautomers (computed, gas phase, 298.15 K, ±1.9 kJ/mol)

tautomer A,tautomer B,ΔH (A to B) (kJ/mol),ΔG (A to B) (kJ/mol)
NC(=O)c1ccc2ccc([N+](=O)[O-])cc2n1,N=C(O)c1ccc2ccc([N+](=O)[O-])cc2n1,48.0,50.3
COCNC(=O)CC(C)C,COCNC(O)=CC(C)C,99.6,98.8
COCNC(=O)CC(C)C,COCN=C(O)CC(C)C,48.8,49.0